# Calculated electron affinities of radicals (isolated molecules, 298.15 K, ±0.03 eV)

radical                            anion                             electron affinity (eV)
CC[N]C(=O)OCC(C)(C)C               CC[N-]C(=O)OCC(C)(C)C             2.660
N#CC1=CN=C(OC(=O)C2CCCC(F)N2)[N]1  N#Cc1cnc(OC(=O)C2CCCC(F)N2)[n-]1  3.889